# Effects of one substituent, calculated (isolated molecules, 298.15 K, ±0.6 kcal/mol)

## Bond dissociation enthalpy

substituent: molecule; product; bond dissociation enthalpy (kcal/mol)
- 4-chlorophenyl: COC(Cl)(Cc1ccc(Cl)cc1)OC; C[O] + CO[C](Cl)Cc1ccc(Cl)cc1; 88.9
- H: COC(C)(Cl)OC; C[O] + CO[C](C)Cl; 89.2
- 4-cyanophenyl: COC(Cl)(Cc1ccc(C#N)cc1)OC; C[O] + CO[C](Cl)Cc1ccc(C#N)cc1; 88.7
- cyanomethyl: COC(Cl)(CCC#N)OC; C[O] + CO[C](Cl)CCC#N; 89.7
- 4-methylphenyl: COC(Cl)(Cc1ccc(C)cc1)OC; C[O] + CO[C](Cl)Cc1ccc(C)cc1; 89.1

## Loss of hydrogen from the alcohol

substituent: molecule; product; reaction enthalpy (kcal/mol)
- trifluoromethoxy: OCC(CC(F)(F)F)OC(F)(F)F; O=CC(CC(F)(F)F)OC(F)(F)F + [H][H]; 21.4
- methyl: CC(CO)CC(F)(F)F; CC(C=O)CC(F)(F)F + [H][H]; 17.5
- methylthio: CSC(CO)CC(F)(F)F; CSC(C=O)CC(F)(F)F + [H][H]; 17.0
- mercapto: OCC(S)CC(F)(F)F; O=CC(S)CC(F)(F)F + [H][H]; 18.3
- amino: NC(CO)CC(F)(F)F; NC(C=O)CC(F)(F)F + [H][H]; 20.4

## Proton affinity

substituent: molecule; product; proton affinity (kcal/mol)
- methoxycarbonyl: COC(=O)C(O)C(=O)OCF; COC(=O)C(O)C(=[OH+])OCF; 197.5
- hydroxy: O=C(OCF)C(O)O; OC(O)C(=[OH+])OCF; 189.2
- methylthio: CSC(O)C(=O)OCF; CSC(O)C(=[OH+])OCF; 193.6
- chloro: O=C(OCF)C(O)Cl; OC(Cl)C(=[OH+])OCF; 185.0
- methylsulfonyl: CS(=O)(=O)C(O)C(=O)OCF; CS(=O)(=O)C(O)C(=[OH+])OCF; 190.5